Calculated electron affinities of radicals (isolated molecules, 298.15 K, ±0.5 kcal/mol)

radical	anion	electron affinity (kcal/mol)
[CH2]C(=O)NCOCOCCCl	[CH2-]C(=O)NCOCOCCCl	47.6
[CH2]C(=O)Nc1cccnc1Br	[CH2-]C(=O)Nc1cccnc1Br	51.8
CS(=O)(=O)Oc1ncccc1[NH]	CS(=O)(=O)Oc1ncccc1[NH-]	54.2
[CH2]S(=O)(=O)Oc1ncccc1N	[CH2-]S(=O)(=O)Oc1ncccc1N	63.4
CC(=O)[N]c1cccnc1Br	CC(=O)[N-]c1cccnc1Br	72.5
CC(=O)[N]COCOCCCl	CC(=O)[N-]COCOCCCl	73.4
COC(=O)c1cccc(S(=O)(=O)[N]CN)c1	COC(=O)c1cccc(S(=O)(=O)[N-]CN)c1	77.1